Relaxed molecules, calculated positions (Å). Atoms in the order of the SMILES, hydrogens last

atom x y z
O1 -1.046 2.035 -0.978
C2 -0.564 1.317 0.149
C3 0.723 1.921 0.629
C4 1.020 2.266 1.878
Cl5 -0.050 2.045 3.219
C6 -0.353 -0.123 -0.255
C7 -0.053 -1.061 0.733
C8 0.166 -2.392 0.405
C9 0.083 -2.763 -0.926
F10 0.295 -4.051 -1.252
C11 -0.211 -1.860 -1.928
C12 -0.430 -0.528 -1.582
H13 -1.194 2.942 -0.706
H14 -1.299 1.349 0.956
H15 1.478 2.086 -0.130
H16 1.966 2.698 2.161
H17 0.009 -0.750 1.768
H18 0.396 -3.132 1.156
H19 -0.268 -2.195 -2.952
H20 -0.670 0.196 -2.345

Bonds of each atom but hydrogen, with their lengths:
O1: C2 1.421, H13 0.958
C2: O1 1.421, C3 1.501, C6 1.510, H14 1.092
C3: C2 1.501, C4 1.329, H15 1.083
C4: C3 1.329, Cl5 1.730, H16 1.078
Cl5: C4 1.730
C6: C2 1.510, C7 1.395, C12 1.390
C7: C6 1.395, C8 1.388, H17 1.082
C8: C7 1.388, C9 1.384, H18 1.079
C9: C8 1.384, F10 1.345, C11 1.381
F10: C9 1.345
C11: C9 1.381, C12 1.394, H19 1.079
C12: C6 1.390, C11 1.394, H20 1.079

Double bond: C3=C4
Aromatic bonds: C6:C7, C6:C12, C7:C8, C8:C9, C9:C11, C11:C12

C2 [C@H]: H14, C3, C6 anticlockwise seen from O1
C3=C4 Z: C2 and Cl5 on the same side

SMILES: O[C@H](/C=C\Cl)c1ccc(F)cc1

---

atom x y z
C1 0.428 2.430 -3.026
C2 0.922 2.244 -1.806
C3 0.510 1.149 -0.862
O4 1.732 0.582 -0.385
C5 1.671 -0.158 0.753
C6 0.594 -0.489 1.465
C7 0.721 -1.305 2.710
C8 0.055 -0.659 3.896
O9 -0.659 0.307 3.870
O10 0.335 -1.325 5.037
C11 -0.383 0.112 -1.471
C12 -1.747 0.047 -1.411
C13 -2.280 -1.042 -2.155
C14 -1.302 -1.780 -2.758
S15 0.259 -1.156 -2.435
H16 0.763 3.258 -3.634
H17 -0.316 1.767 -3.444
H18 1.670 2.916 -1.403
H19 -0.019 1.596 -0.012
H20 2.664 -0.473 1.042
H21 -0.401 -0.192 1.169
H22 1.765 -1.494 2.963
H23 0.253 -2.286 2.596
H24 -0.142 -0.867 5.740
H25 -2.343 0.753 -0.851
H26 -3.332 -1.271 -2.228
H27 -1.416 -2.663 -3.363

Bonds of each atom but hydrogen, with their lengths:
C1: C2 1.329, H16 1.080, H17 1.081
C2: C1 1.329, C3 1.503, H18 1.083
C3: C2 1.503, O4 1.429, C11 1.498, H19 1.096
O4: C3 1.429, C5 1.359
C5: O4 1.359, C6 1.333, H20 1.081
C6: C5 1.333, C7 1.494, H21 1.080
C7: C6 1.494, C8 1.506, H22 1.091, H23 1.093
C8: C7 1.506, O9 1.202, O10 1.350
O9: C8 1.202
O10: C8 1.350, H24 0.965
C11: C3 1.498, C12 1.367, S15 1.717
C12: C11 1.367, C13 1.423, H25 1.080
C13: C12 1.423, C14 1.366, H26 1.079
C14: C13 1.366, S15 1.712, H27 1.076
S15: C11 1.717, C14 1.712

Double bonds: C1=C2, C5=C6, C8=O9
Aromatic bonds: C11:C12, C11:S15, C12:C13, C13:C14, C14:S15

C3 [C@H]: H19, O4, C11 anticlockwise seen from C2
C5=C6 E: O4 and C7 on opposite sides

SMILES: C=C[C@H](O/C=C/CC(=O)O)c1cccs1

---

atom x y z
C1 1.621 0.947 0.112
C2 0.452 0.293 0.127
C3 -0.383 0.203 1.371
C4 -0.034 -0.351 -1.089
C5 -1.182 -1.020 -1.160
F6 -1.579 -1.592 -2.307
H7 2.001 1.432 1.000
H8 2.217 1.009 -0.788
H9 -1.365 0.650 1.216
H10 -0.539 -0.837 1.662
H11 0.103 0.719 2.196
H12 0.574 -0.283 -1.982
H13 -1.888 -1.171 -0.357

Bonds of each atom but hydrogen, with their lengths:
C1: C2 1.340, H7 1.081, H8 1.081
C2: C1 1.340, C3 1.501, C4 1.459
C3: C2 1.501, H9 1.090, H10 1.091, H11 1.088
C4: C2 1.459, C5 1.331, H12 1.082
C5: C4 1.331, F6 1.342, H13 1.080
F6: C5 1.342

Double bonds: C1=C2, C4=C5

C4=C5 E: C2 and F6 on opposite sides

SMILES: C=C(C)/C=C/F

---

atom x y z
C1 1.641 -0.778 2.335
C2 1.013 -0.962 0.990
O3 1.113 -1.927 0.283
O4 0.292 0.143 0.656
C5 -0.289 0.173 -0.643
C6 -0.189 1.577 -1.197
Si7 1.585 2.187 -1.294
S8 -2.040 -0.274 -0.532
C9 -2.049 -1.904 0.143
O10 -2.504 -0.343 -1.887
O11 -2.671 0.607 0.405
H12 2.136 -1.695 2.630
H13 2.360 0.037 2.284
H14 0.880 -0.500 3.062
H15 0.179 -0.574 -1.283
H16 -0.627 1.584 -2.197
H17 -0.782 2.252 -0.576
H18 1.629 3.420 -2.101
H19 2.125 2.468 0.050
H20 2.416 1.147 -1.933
H21 -3.090 -2.215 0.109
H22 -1.430 -2.550 -0.472
H23 -1.696 -1.875 1.168

Bonds of each atom but hydrogen, with their lengths:
C1: C2 1.496, H12 1.083, H13 1.088, H14 1.089
C2: C1 1.496, O3 1.200, O4 1.361
O3: C2 1.200
O4: C2 1.361, C5 1.423
C5: O4 1.423, C6 1.513, S8 1.811, H15 1.089
C6: C5 1.513, Si7 1.878, H16 1.092, H17 1.092
Si7: C6 1.878, H18 1.474, H19 1.475, H20 1.477
S8: C5 1.811, C9 1.764, O10 1.434, O11 1.433
C9: S8 1.764, H21 1.087, H22 1.086, H23 1.084
O10: S8 1.434
O11: S8 1.433

Double bonds: C2=O3, S8=O10, S8=O11

C5 [C@H]: H15, C6, S8 anticlockwise seen from O4

SMILES: CC(=O)O[C@H](C[SiH3])S(C)(=O)=O

---

atom x y z
C1 0.083 -0.362 -3.112
C2 0.932 -0.645 -2.124
C3 0.625 -1.552 -0.975
C4 0.691 -0.844 0.371
O5 0.553 -1.843 1.364
C6 -0.393 0.213 0.510
C7 -0.340 0.955 1.823
C8 -1.210 2.176 1.946
O9 0.370 0.588 2.740
H10 -0.910 -0.793 -3.136
H11 0.358 0.298 -3.922
H12 1.920 -0.195 -2.137
H13 -0.365 -1.995 -1.095
H14 1.348 -2.369 -0.940
H15 1.669 -0.356 0.468
H16 0.646 -1.387 2.208
H17 -0.341 0.936 -0.308
H18 -1.375 -0.266 0.439
H19 -2.224 1.955 1.616
H20 -0.822 2.958 1.291
H21 -1.215 2.530 2.972

Bonds of each atom but hydrogen, with their lengths:
C1: C2 1.333, H10 1.083, H11 1.080
C2: C1 1.333, C3 1.496, H12 1.086
C3: C2 1.496, C4 1.522, H13 1.091, H14 1.092
C4: C3 1.522, O5 1.415, C6 1.520, H15 1.097
O5: C4 1.415, H16 0.964
C6: C4 1.520, C7 1.509, H17 1.093, H18 1.095
C7: C6 1.509, C8 1.504, O9 1.216
C8: C7 1.504, H19 1.089, H20 1.091, H21 1.085
O9: C7 1.216

Double bonds: C1=C2, C7=O9

C4 [C@H]: H15, O5, C6 anticlockwise seen from C3

SMILES: C=CC[C@H](O)CC(C)=O

---

atom x y z
O1 0.954 3.210 0.524
C2 0.636 2.493 -0.391
O3 0.560 2.919 -1.668
C4 0.290 1.077 -0.260
C5 -0.060 0.183 -1.241
C6 -0.318 -1.104 -0.718
C7 -0.156 -1.160 0.644
C8 -0.362 -2.347 1.512
Cl9 -1.962 -2.309 2.325
S10 0.306 0.356 1.295
H11 0.808 3.852 -1.649
H12 -0.124 0.456 -2.282
H13 -0.612 -1.957 -1.310
H14 -0.338 -3.254 0.917
H15 0.378 -2.413 2.303

Bonds of each atom but hydrogen, with their lengths:
O1: C2 1.205
C2: O1 1.205, O3 1.348, C4 1.464
O3: C2 1.348, H11 0.966
C4: C2 1.464, C5 1.373, S10 1.714
C5: C4 1.373, C6 1.413, H12 1.078
C6: C5 1.413, C7 1.373, H13 1.079
C7: C6 1.373, C8 1.485, S10 1.713
C8: C7 1.485, Cl9 1.795, H14 1.085, H15 1.085
Cl9: C8 1.795
S10: C4 1.714, C7 1.713

Double bond: O1=C2
Aromatic bonds: C4:C5, C4:S10, C5:C6, C6:C7, C7:S10

SMILES: O=C(O)c1ccc(CCl)s1

---

atom x y z
C1 -1.574 1.276 -1.613
S2 -2.023 0.038 -0.374
C3 -0.438 -0.428 0.195
C4 0.211 0.007 1.322
C5 1.480 -0.605 1.497
C6 1.772 -1.495 0.501
S7 0.506 -1.602 -0.643
H8 -1.056 2.110 -1.146
H9 -0.956 0.833 -2.389
H10 -2.508 1.624 -2.050
H11 -0.219 0.736 1.992
H12 2.144 -0.398 2.322
H13 2.661 -2.093 0.387

Bonds of each atom but hydrogen, with their lengths:
C1: S2 1.808, H8 1.087, H9 1.086, H10 1.088
S2: C1 1.808, C3 1.747
C3: S2 1.747, C4 1.371, S7 1.724
C4: C3 1.371, C5 1.420, H11 1.079
C5: C4 1.420, C6 1.367, H12 1.079
C6: C5 1.367, S7 1.710, H13 1.077
S7: C3 1.724, C6 1.710

Aromatic bonds: C3:C4, C3:S7, C4:C5, C5:C6, C6:S7

SMILES: CSc1cccs1

---

atom x y z
C1 -3.560 1.307 1.105
C2 -2.912 0.501 0.268
C3 -1.435 0.553 0.116
O4 -1.135 0.700 -1.257
C5 0.145 1.084 -1.527
C6 0.456 0.920 -2.975
O7 0.899 1.474 -0.678
O8 -0.874 -0.709 0.487
C9 0.054 -0.717 1.464
O10 0.277 0.191 2.219
C11 0.801 -2.017 1.441
S12 2.139 -2.026 0.190
C13 3.019 -0.574 0.769
O14 1.547 -1.683 -1.123
H15 -4.633 1.254 1.216
H16 -3.029 2.035 1.702
H17 -3.429 -0.236 -0.333
H18 -0.971 1.337 0.707
H19 -0.413 1.138 -3.590
H20 1.294 1.553 -3.242
H21 0.735 -0.124 -3.116
H22 0.151 -2.840 1.153
H23 1.268 -2.204 2.405
H24 3.345 -0.741 1.795
H25 3.879 -0.473 0.113
H26 2.381 0.303 0.692

Bonds of each atom but hydrogen, with their lengths:
C1: C2 1.330, H15 1.080, H16 1.081
C2: C1 1.330, C3 1.486, H17 1.082
C3: C2 1.486, O4 1.413, O8 1.430, H18 1.086
O4: C3 1.413, C5 1.363
C5: O4 1.363, C6 1.490, O7 1.201
C6: C5 1.490, H19 1.087, H20 1.084, H21 1.090
O7: C5 1.201
O8: C3 1.430, C9 1.348
C9: O8 1.348, O10 1.202, C11 1.500
O10: C9 1.202
C11: C9 1.500, S12 1.832, H22 1.088, H23 1.087
S12: C11 1.832, C13 1.794, O14 1.481
C13: S12 1.794, H24 1.089, H25 1.086, H26 1.087
O14: S12 1.481

Double bonds: C1=C2, C5=O7, C9=O10, S12=O14

C3 [C@H]: H18, O4, O8 anticlockwise seen from C2

SMILES: C=C[C@H](OC(C)=O)OC(=O)C[S@](C)=O